Reaction enthalpies from bond strengths (calculated, isolated molecules, 298.15 K, bond dissociation enthalpies in kcal/mol, ±0.6 kcal/mol)

methoxycarbonylbenzene, COC(=O)c1ccccc1 + hydrogen peroxide, OO → benzoic acid, O=C(O)c1ccccc1 + methyl hydroperoxide, COO; broken C-O in methoxycarbonylbenzene, COC(=O)c1ccccc1 100.5, O-O in hydrogen peroxide, OO 50.1; formed C-O in benzoic acid, O=C(O)c1ccccc1 109.5, O-O in methyl hydroperoxide, COO 44.1; ΔH 150.6 - 153.6 = -3.0 kcal/mol

COC(CC(N)=O)=NCOC(C)=O + chloromethane, CCl → CN=C(CC(N)=O)OC + CC(=O)OCCl; broken N-C in COC(CC(N)=O)=NCOC(C)=O 84.8, C-Cl in chloromethane, CCl 83.6; formed N-C in CN=C(CC(N)=O)OC 80.0, C-Cl in CC(=O)OCCl 80.9; ΔH 168.4 - 160.9 = 7.5 kcal/mol